Computed conformers (gas phase, atoms numbered as in the SMILES, hydrogens last, from a machine-learned potential, ±0.004 eV)

**CS(=O)(=O)C1C=CC=CC=C1**

conformer  shape              ΔE (eV)
1          C1-S2-C5-C6 -67°   0.000
2          C1-S2-C5-C6 172°   0.005
3          C1-S2-C5-C6 -177°  0.086

**C[Si](C)(C)C1C=CC=CC=C1**

conformer  shape              ΔE (eV)
1          C1-Si2-C5-C6 173°  0.000
2          C1-Si2-C5-C6 -61°  0.016

**FC(F)(F)C1C=CC=CC=C1**

conformer  shape             ΔE (eV)
1          F1-C2-C5-C6 -59°  0.000
2          F1-C2-C5-C6 -64°  0.134

**FC(F)(F)c1ccc(C2C=CC=CC=C2)cc1**

conformer  shape                                 ΔE (eV)
1          F1-C2-C5-C6 -90°; C7-C8-C9-C10 65°    0.000
2          F1-C2-C5-C6 -147°; C7-C8-C9-C10 115°  0.113